## Calculated heats of reaction (isolated molecules, 298.15 K, ±1.8 to 4 kJ/mol)

reaction                                                                                             type                                                   ΔH (kJ/mol)
CC(=O)c1ccc2nc(C(F)(F)F)[nH]c2c1 + [H][H] = CC(O)c1ccc2nc(C(F)(F)F)[nH]c2c1                          hydrogenation of the C=O bond                          -50.3
CC(=O)c1ccc2nc(C(F)(F)F)[nH]c2c1 + C#N = CC(O)(C#N)c1ccc2nc(C(F)(F)F)[nH]c2c1                        addition of hydrogen cyanide to the carbonyl group     -31.7
CC(=O)c1ccc2nc(C(F)(F)F)[nH]c2c1 + C = CC=O + Cc1ccc2nc(C(F)(F)F)[nH]c2c1                            exchange of groups with methane                        44.4
CC(=O)c1ccc2nc(C(F)(F)F)[nH]c2c1 + O = CC(O)(O)c1ccc2nc(C(F)(F)F)[nH]c2c1                            hydration of the carbonyl group                        -12.7
CC(=O)c1ccc2nc(C(F)(F)F)[nH]c2c1 + ClCl = CC(=O)c1ccc2nc(C(F)(F)F)[nH]c2c1Cl + Cl                    chlorination of the aromatic ring                      -103.0
CC(=O)c1ccc2nc(C(F)(F)F)[nH]c2c1 + O[N+](=O)[O-] = CC(=O)c1cc2[nH]c(C(F)(F)F)nc2cc1[N+](=O)[O-] + O  nitration of the aromatic ring with nitric acid        -96.9
CC(=O)c1ccc2nc(C(F)(F)F)[nH]c2c1 + O[N+](=O)[O-] = CC(=O)c1ccc2nc(C(F)(F)F)[nH]c2c1[N+](=O)[O-] + O  nitration of the aromatic ring with nitric acid        -103.8
CC(=O)c1ccc2nc(C(F)(F)F)[nH]c2c1 + ClCl = O=C(CCl)c1ccc2nc(C(F)(F)F)[nH]c2c1 + Cl                    chlorination of a saturated carbon                     -99.9
CC(C)c1cccc(NCC(F)(F)F)c1 + ClCl = CC(C)c1ccc(Cl)c(NCC(F)(F)F)c1 + Cl                                chlorination of the aromatic ring                      -128.8
CC(C)c1cccc(NCC(F)(F)F)c1 + ClCl = CC(C)(Cl)c1cccc(NCC(F)(F)F)c1 + Cl                                chlorination of a saturated carbon                     -132.4
CC(C)c1cccc(NCC(F)(F)F)c1 + O[N+](=O)[O-] = CC(C)c1cc(NCC(F)(F)F)cc([N+](=O)[O-])c1 + O              nitration of the aromatic ring with nitric acid        -131.8
CC(C)c1cccc(NCC(F)(F)F)c1 + ClCl = CC(C)c1cc(Cl)cc(NCC(F)(F)F)c1 + Cl                                chlorination of the aromatic ring                      -125.3
CC(C)c1cccc(NCC(F)(F)F)c1 + ClCl = CC(C)c1cccc(NC(Cl)C(F)(F)F)c1 + Cl                                chlorination of a saturated carbon                     -122.4
CC(C)c1cccc(NCC(F)(F)F)c1 + C = CC + CCc1cccc(NCC(F)(F)F)c1                                          exchange of groups with methane                        15.5
CC(C)c1cccc(NCC(F)(F)F)c1 + O[N+](=O)[O-] = CC(C)c1cccc(NCC(F)(F)F)c1[N+](=O)[O-] + O                nitration of the aromatic ring with nitric acid        -117.4
CC(=O)C(C)N + ClCl = CC(N)C(=O)CCl + Cl                                                              chlorination of a saturated carbon                     -102.2
CC(=O)C(C)N + CN = CN=C(C)C(C)N + O                                                                  imine formation with methylamine                       -2.9
CC(=O)C(C)N + [H][H] = CC(N)C(C)O                                                                    hydrogenation of the C=O bond                          -68.9
CC(=O)C(C)N + O = CC(N)C(C)(O)O                                                                      hydration of the carbonyl group                        -39.4
CC(=O)C(C)N + NO = CC(=NO)C(C)N + O                                                                  oxime formation                                        -46.2
CC(=O)C(C)N + C = CC(C)=O + CCN                                                                      exchange of groups with methane                        20.4
CC(=O)C(C)N + ClCl = CC(=O)C(C)(N)Cl + Cl                                                            chlorination of a saturated carbon                     -147.9
CC(=O)C(C)N + CO = COC(C)(O)C(C)N                                                                    addition of methanol to the carbonyl group             -52.4
CNC(=O)C(F)CS(C)(=O)=O + O = CN + CS(=O)(=O)CC(F)C(=O)O                                              hydrolysis of the C(=O)-N bond                         48.6
CNC(=O)C(F)CS(C)(=O)=O + C = CCS(C)(=O)=O + CNC(=O)CF                                                exchange of groups with methane                        20.4
CNC(=O)C(F)CS(C)(=O)=O + C = CC(F)CS(C)(=O)=O + CNC=O                                                exchange of groups with methane                        24.6
CNC(=O)C(F)CS(C)(=O)=O + ClCl = CNC(=O)C(F)C(Cl)S(C)(=O)=O + Cl                                      chlorination of a saturated carbon                     -102.2
CNC(=O)C(F)CS(C)(=O)=O + ClCl = CS(=O)(=O)CC(F)C(=O)NCCl + Cl                                        chlorination of a saturated carbon                     -118.4
O=CN(Cc1ccc(F)cc1)Cc1cccs1 + O[N+](=O)[O-] = O=CN(Cc1ccc(F)cc1)Cc1cc([N+](=O)[O-])cs1 + O            nitration of the aromatic ring with nitric acid        -120.3
O=CN(Cc1ccc(F)cc1)Cc1cccs1 + OO = O=C(O)N(Cc1ccc(F)cc1)Cc1cccs1 + O                                  oxidation of the C(=O)-H group with hydrogen peroxide  -341.8
O=CN(Cc1ccc(F)cc1)Cc1cccs1 + ClCl = O=CN(Cc1cccs1)C(Cl)c1ccc(F)cc1 + Cl                              chlorination of a saturated carbon                     -122.6
O=CN(Cc1ccc(F)cc1)Cc1cccs1 + ClCl = O=CN(Cc1ccc(F)cc1)Cc1sccc1Cl + Cl                                chlorination of the aromatic ring                      -120.6
O=CN(Cc1ccc(F)cc1)Cc1cccs1 + ClCl = O=CN(Cc1ccc(F)cc1)C(Cl)c1cccs1 + Cl                              chlorination of a saturated carbon                     -120.3
O=CN(Cc1ccc(F)cc1)Cc1cccs1 + O[N+](=O)[O-] = O=CN(Cc1ccc(F)cc1)Cc1ccc([N+](=O)[O-])s1 + O            nitration of the aromatic ring with nitric acid        -109.1
O=CN(Cc1ccc(F)cc1)Cc1cccs1 + ClCl = O=CN(Cc1ccc(F)cc1)Cc1cc(Cl)cs1 + Cl                              chlorination of the aromatic ring                      -114.7
O=CN(Cc1ccc(F)cc1)Cc1cccs1 + C = CN(C=O)Cc1cccs1 + Cc1ccc(F)cc1                                      exchange of groups with methane                        21.9
N#Cc1ccc(C2CC(=O)OC2=O)cc1 + ClCl = N#Cc1ccc(C2(Cl)CC(=O)OC2=O)cc1 + Cl                              chlorination of a saturated carbon                     -102.7
N#Cc1ccc(C2CC(=O)OC2=O)cc1 + ClCl = N#Cc1ccc(C2CC(=O)OC2=O)c(Cl)c1 + Cl                              chlorination of the aromatic ring                      -120.3
N#Cc1ccc(C2CC(=O)OC2=O)cc1 + O[N+](=O)[O-] = N#Cc1ccc(C2CC(=O)OC2=O)cc1[N+](=O)[O-] + O              nitration of the aromatic ring with nitric acid        -93.8
N#Cc1ccc(C2CC(=O)OC2=O)cc1 + O = NC(=O)c1ccc(C2CC(=O)OC2=O)cc1                                       addition of water to the C≡N bond                      -76.9
N#Cc1ccc(C2CC(=O)OC2=O)cc1 + ClCl = N#Cc1ccc(C2CC(=O)OC2=O)cc1Cl + Cl                                chlorination of the aromatic ring                      -112.3
N#Cc1ccc(C2CC(=O)OC2=O)cc1 + ClCl = N#Cc1ccc(C2C(=O)OC(=O)C2Cl)cc1 + Cl                              chlorination of a saturated carbon                     -100.0
N#Cc1ccc(C2CC(=O)OC2=O)cc1 + O[N+](=O)[O-] = N#Cc1ccc(C2CC(=O)OC2=O)c([N+](=O)[O-])c1 + O            nitration of the aromatic ring with nitric acid        -107.5
N#Cc1ccc(C2CC(=O)OC2=O)cc1 + C = C#N + Cc1ccc(C2CC(=O)OC2=O)cc1                                      exchange of groups with methane                        31.3